# Calculated reaction thermochemistry (isolated molecules, 298.15 K, ±0.03 eV)

reaction	type	reaction enthalpy (eV)
CC(C)(C)CNC(=O)O + NCN ⇌ CC(C)(C)CNC(=O)NCN + water (O)	reverse of the hydrolysis of the C(=O)-N bond	-0.162
CC(=O)c1nc(N)cc(Cl)n1 + hydrogen chloride (Cl) ⇌ CC(=O)c1nccc(N)n1 + chlorine (ClCl)	reverse of the chlorination of the aromatic ring	1.332
CC(Br)c1ccncc1N(C)C ⇌ C=Cc1ccncc1N(C)C + hydrogen bromide (Br)	reverse of the addition of hydrogen bromide to the C=C bond	0.698
CNC(=O)CNc1cccc(C(=O)OC)c1 + water (O) ⇌ COC(=O)c1cccc(NCC(=O)O)c1 + methylamine (CN)	reverse of the condensation of the acid with methylamine	0.360